Calculated positions (pm) and forces (nN, ±0.014), a distorted molecule. Atoms in the order of the SMILES, hydrogens last

# FC/C=C\[C@H]1C[C@@H]1Oc1ccccc1

Energy above the relaxed shape: 1382 zJ

Positions:
F1 -1.3 -223.7 241.2
C2 -4.2 -286.7 98.0
C3 -131.9 -260.9 55.9
C4 -184.1 -173.4 -39.6
C5 -87.3 -99.6 -149.5
C6 -140.0 -43.5 -244.0
C7 -123.7 45.3 -136.7
O8 -22.4 127.8 -150.4
C9 63.2 151.3 -33.7
C10 21.8 105.9 86.4
C11 91.4 128.2 190.6
C12 207.9 221.1 177.6
C13 220.8 271.1 54.6
C14 166.3 257.8 -54.2
H15 32.7 -367.3 103.9
H16 65.2 -199.3 66.8
H17 -206.1 -319.5 113.4
H18 -274.6 -185.0 -81.7
H19 11.6 -117.8 -144.5
H20 -246.8 -59.3 -281.7
H21 -81.3 -31.9 -346.7
H22 -214.5 83.9 -81.8
H23 -53.7 40.9 83.8
H24 74.4 77.4 289.9
H25 253.4 248.8 278.5
H26 317.8 339.2 53.3
H27 184.7 300.0 -146.2

Forces:
F1 -0.390 -2.493 -1.335
C2 0.444 25.043 2.800
C3 -9.944 1.009 -3.299
C4 11.504 -3.014 -0.597
C5 1.802 -12.389 25.337
C6 -13.094 8.896 -29.181
C7 -2.700 1.762 2.610
O8 6.619 4.797 1.970
C9 -1.735 5.423 -8.346
C10 -1.265 -0.950 -6.823
C11 10.005 4.066 11.082
C12 -6.702 -5.831 7.371
C13 17.511 10.098 11.520
C14 -13.253 -10.355 -9.047
H15 7.517 -17.674 1.363
H16 -0.859 -3.502 -1.087
H17 0.170 0.647 -0.690
H18 -5.647 -0.097 -0.752
H19 4.798 -1.261 0.571
H20 2.037 -0.373 1.361
H21 -1.517 0.374 3.758
H22 1.802 -1.385 -0.682
H23 -4.776 -3.796 0.353
H24 -0.085 1.203 -1.989
H25 -0.024 -0.247 -3.481
H26 -2.917 -1.177 -0.139
H27 0.697 1.227 -2.644